A relaxed molecule: computed positions (Å); atoms in the order of the SMILES, hydrogens last

**COC/C(=N\CC(F)(F)F)OC**

atom,x (Å),y (Å),z (Å)
C1,-1.045,-1.907,-1.587
O2,-1.772,-0.837,-1.016
C3,-1.175,0.407,-1.282
C4,0.179,0.563,-0.616
N5,0.495,0.306,0.582
C6,-0.525,-0.155,1.491
C7,-0.117,0.196,2.901
F8,0.021,1.514,3.072
F9,-1.052,-0.224,3.767
F10,1.035,-0.377,3.253
O11,1.087,1.032,-1.486
C12,2.388,1.275,-0.946
H13,-1.611,-2.813,-1.392
H14,-0.936,-1.772,-2.666
H15,-0.051,-1.996,-1.140
H16,-1.853,1.168,-0.896
H17,-1.047,0.565,-2.356
H18,-1.512,0.281,1.324
H19,-0.630,-1.240,1.454
H20,2.968,1.683,-1.765
H21,2.825,0.349,-0.581
H22,2.327,1.981,-0.120

Bonds of each atom but hydrogen, with their lengths:
C1: O2 1.414, H13 1.086, H14 1.093, H15 1.094
O2: C1 1.414, C3 1.405
C3: O2 1.405, C4 1.517, H16 1.090, H17 1.093
C4: C3 1.517, N5 1.265, O11 1.342
N5: C4 1.265, C6 1.442
C6: N5 1.442, C7 1.509, H18 1.092, H19 1.091
C7: C6 1.509, F8 1.336, F9 1.342, F10 1.334
F8: C7 1.336
F9: C7 1.342
F10: C7 1.334
O11: C4 1.342, C12 1.429
C12: O11 1.429, H20 1.083, H21 1.087, H22 1.088

Angles: C1–O2–C3 112°, O2–C3–C4 113°, C3–C4–N5 128°, C3–C4–O11 111°, N5–C4–O11 121°, C4–N5–C6 119°, N5–C6–C7 109°, C6–C7–F8 112°, C6–C7–F9 110°, C6–C7–F10 112°, F8–C7–F9 107°, F8–C7–F10 108°, F9–C7–F10 107°, C4–O11–C12 115°

C4=N5 E: O11 and C6 on opposite sides